Isomers (calculated, isolated molecules, 298.15 K, from a machine-learned potential, ±0.01 eV):

C15H19NO2S

{"isomer": "O=C(O[C@@H]1CS[C@H]2CCCC[C@@H]2C1)c1cccnc1", "relative_enthalpy_ev": 0.000}
{"isomer": "O=C(O[C@@H]1CS[C@@H]2CCCC[C@H]2C1)c1cccnc1", "relative_enthalpy_ev": 0.028}
{"isomer": "O=C(O[C@@H]1CS[C@H]2CCCC[C@H]2C1)c1cccnc1", "relative_enthalpy_ev": 0.086}
{"isomer": "O=C(O[C@@H]1CS[C@@H]2CCCC[C@@H]2C1)c1cccnc1", "relative_enthalpy_ev": 0.113}

C6H8O2

{"isomer": "CC(=O)C/C=C/C=O", "relative_enthalpy_ev": 0.000}
{"isomer": "CC(=O)C/C=C\\C=O", "relative_enthalpy_ev": 0.077}

C12H14FNO

{"isomer": "CC(C)CC(=O)/N=C/c1ccc(F)cc1", "relative_enthalpy_ev": 0.000}
{"isomer": "CC(C)CC(=O)/N=C\\c1ccc(F)cc1", "relative_enthalpy_ev": 0.140}

C9H11FO2

{"isomer": "COC(=O)[C@H]1C=C[C@@H](CF)C=C1", "relative_enthalpy_ev": 0.000}
{"isomer": "COC(=O)[C@H]1C=C[C@H](CF)C=C1", "relative_enthalpy_ev": 0.003}